# Geometry, computed (isolated molecules, Å, at the energy minimum)

16
C3H5BF3NO3
N -0.344 0.242 -0.672
H -0.146 0.014 3.795
O 0.563 -0.017 -1.771
O -1.472 -0.485 1.829
F 0.816 -2.114 -1.052
C 0.488 -1.334 -2.082
B -0.259 0.125 1.869
O 0.361 0.350 3.053
F -0.722 -1.701 -2.486
H -1.751 -0.643 0.921
H 0.473 2.210 -0.962
C -0.188 1.645 -0.322
C 0.434 0.601 0.545
F 1.347 -1.541 -3.063
H 1.506 0.513 0.429
H -1.106 2.134 -0.031
SMILES: OB(O)[C@@H]1C[N@@]1OC(F)(F)F

44
C13H25FN4O
C -0.475 -3.957 1.430
H -1.304 0.854 -2.986
H -0.313 -0.483 -0.829
C 2.994 0.129 1.566
H 0.053 -2.644 -0.174
C -2.076 -2.602 0.082
C 2.356 0.462 2.905
C -0.395 -1.452 1.572
H -0.113 4.518 -2.832
C -1.180 1.464 -0.455
H 0.456 0.827 -2.694
C 1.095 -1.255 1.841
H -1.303 2.122 0.405
O -0.986 -0.249 1.103
H 2.153 -1.073 -0.055
H 1.566 -2.241 1.883
H -2.177 1.073 -0.724
H 3.050 0.553 3.738
C -0.264 2.580 -3.823
H -2.808 -2.548 0.890
H 0.782 2.756 -4.063
H -1.215 -4.026 2.230
H 0.513 -4.039 1.881
H -2.393 2.861 -2.153
C -0.664 -2.657 0.654
N -0.604 2.226 -1.536
H 3.448 1.004 1.107
C -0.885 3.805 -3.112
H 0.579 -0.248 3.621
N 1.032 0.663 0.211
H -2.229 -1.734 -0.555
H -0.614 -4.816 0.774
H -0.902 -1.651 2.522
N 1.385 -0.554 3.099
C -0.415 1.474 -2.775
H -0.786 2.328 -4.745
C 1.823 -0.431 0.764
F 1.758 1.746 2.823
H -2.281 -3.500 -0.501
H -1.637 4.319 -3.707
N -1.499 3.293 -1.885
H 3.756 -0.637 1.711
H 1.041 1.460 0.836
C -0.322 0.283 -0.045
SMILES: CC(C)[C@@H]1O[C@@H](CN2CCCN2)N[C@H]2C[C@@H](F)N[C@H]21

26
C9H14O3
C 0.454 0.634 0.530
H -1.651 3.942 -1.663
C -1.525 2.882 -1.896
C 1.906 -3.263 2.326
H -2.371 0.460 -2.067
O -0.096 0.732 1.601
H 3.037 -1.130 1.198
H 2.149 -3.228 0.120
O -2.780 0.978 -2.766
H -0.829 2.795 -2.731
C 2.020 -0.851 1.463
C 0.042 1.328 -0.710
H 2.972 -3.186 2.486
H 1.379 -3.849 3.063
H -1.528 2.292 0.241
H -3.272 2.884 -3.156
C -2.878 2.316 -2.317
H 0.623 1.144 -1.603
C 1.413 -3.292 0.907
C 1.201 -2.068 1.750
H -3.589 2.399 -1.489
C -1.000 2.163 -0.699
H 0.199 -1.874 2.102
O 1.537 -0.129 0.311
H 0.555 -3.905 0.681
H 2.034 -0.174 2.315
SMILES: O=C(/C=C/CCO)OCC1CC1

24
C10H11NO2
O -4.084 -0.540 0.386
H 1.466 3.195 1.153
H 0.165 -1.925 -0.565
C -3.644 -1.590 0.004
C -4.443 -2.817 -0.311
H -5.469 -2.668 0.005
N 3.999 2.872 0.437
C 2.964 1.957 0.237
H -4.409 -2.997 -1.384
C -1.457 -0.765 -0.002
H -0.331 1.562 0.920
H 4.769 2.773 -0.204
C 0.654 1.311 0.550
O -2.324 -1.822 -0.216
H -4.011 -3.682 0.185
H 3.698 3.830 0.500
H 2.393 -1.169 -0.936
H 4.204 0.471 -0.690
C 2.183 -0.211 -0.478
C 3.208 0.715 -0.345
C 0.885 0.063 -0.040
C 1.670 2.241 0.685
H -1.929 0.147 0.325
C -0.155 -0.950 -0.218
SMILES: CC(=O)O/C=C/c1ccc(N)cc1

17
C7H8O2
H -1.844 -2.026 -0.353
C 2.709 -0.852 1.727
C 1.481 0.649 -0.047
C 2.169 -0.169 0.889
C -2.180 -1.166 -0.940
H -0.714 -0.500 1.042
O -1.217 -0.138 -0.926
H -3.136 -0.818 -0.536
H -0.067 2.086 -0.429
H 0.288 1.815 1.274
H 3.194 -1.454 2.454
C 0.173 1.321 0.309
H -2.318 -1.468 -1.974
H -1.870 0.823 0.778
C 1.950 0.732 -1.282
O 2.355 0.834 -2.363
C -0.973 0.333 0.378
SMILES: C#CC(=C=O)CCOC

20
C5H10ClNO3
H -0.813 -2.093 2.079
C 0.087 1.695 -1.861
C 0.879 1.041 0.278
H 1.079 -0.876 1.180
H -0.176 0.705 -2.240
H -2.341 -1.172 2.063
O -0.110 -1.928 -1.433
C -1.266 -1.118 1.940
H 1.875 1.120 -0.161
O 1.985 -1.171 -1.345
Cl -0.671 -0.123 3.351
H -0.585 2.428 -2.297
C 0.875 -1.207 -0.890
H -0.890 -1.754 -0.874
H 1.114 1.921 -2.153
C 0.487 -0.436 0.375
O -0.068 1.791 -0.453
H -1.407 0.297 0.490
H 0.883 1.462 1.281
N -0.937 -0.583 0.670
SMILES: COC[C@@H](NCCl)C(=O)O